Computed bond strengths (isolated molecules, 298.15 K, some bonds left out, ±2 kJ/mol):

COOc1cccc(CC(=O)OC)c1

{"bond": "C-H", "radicals_formed": "COOc1[c]ccc(CC(=O)OC)c1 + [H] (hydrogen atom)", "bond_dissociation_enthalpy_kj_per_mol": 481.2}
{"bond": "C-H", "radicals_formed": "COOc1[c]c(CC(=O)OC)ccc1 + [H] (hydrogen atom)", "bond_dissociation_enthalpy_kj_per_mol": 480.8}
{"bond": "C-H", "radicals_formed": "COOc1cc[c]c(CC(=O)OC)c1 + [H] (hydrogen atom)", "bond_dissociation_enthalpy_kj_per_mol": 477.2}
{"bond": "C-H", "radicals_formed": "COOc1c[c]cc(CC(=O)OC)c1 + [H] (hydrogen atom)", "bond_dissociation_enthalpy_kj_per_mol": 472.0}
{"bond": "C-O", "radicals_formed": "COOc1cccc(C[C]=O)c1 + C[O] (methoxy radical)", "bond_dissociation_enthalpy_kj_per_mol": 417.9}
{"bond": "C-H", "radicals_formed": "[CH2]OC(=O)Cc1cccc(OOC)c1 + [H] (hydrogen atom)", "bond_dissociation_enthalpy_kj_per_mol": 416.4}
{"bond": "C-C", "radicals_formed": "COOc1c[c]ccc1 + [CH2]C(=O)OC", "bond_dissociation_enthalpy_kj_per_mol": 412.8}
{"bond": "C-O", "radicals_formed": "COOc1cccc(CC([O])=O)c1 + [CH3] (methyl radical)", "bond_dissociation_enthalpy_kj_per_mol": 367.0}
{"bond": "C-H", "radicals_formed": "COOc1cccc([CH]C(=O)OC)c1 + [H] (hydrogen atom)", "bond_dissociation_enthalpy_kj_per_mol": 354.3}
{"bond": "C-O", "radicals_formed": "CO[O] + COC(=O)Cc1c[c]ccc1", "bond_dissociation_enthalpy_kj_per_mol": 348.0}
{"bond": "C-C", "radicals_formed": "[CH2]c1cccc(OOC)c1 + CO[C]=O", "bond_dissociation_enthalpy_kj_per_mol": 338.9}
{"bond": "C-O", "radicals_formed": "[CH3] (methyl radical) + COC(=O)Cc1cccc(O[O])c1", "bond_dissociation_enthalpy_kj_per_mol": 286.8}
{"bond": "O-O", "radicals_formed": "C[O] (methoxy radical) + COC(=O)Cc1cccc([O])c1", "bond_dissociation_enthalpy_kj_per_mol": 75.0}

COOc1cccc(CC2CC2)c1

{"bond": "C-H", "radicals_formed": "COOc1[c]ccc(CC2CC2)c1 + [H] (hydrogen atom)", "bond_dissociation_enthalpy_kj_per_mol": 479.6}
{"bond": "C-H", "radicals_formed": "COOc1[c]c(CC2CC2)ccc1 + [H] (hydrogen atom)", "bond_dissociation_enthalpy_kj_per_mol": 476.5}
{"bond": "C-H", "radicals_formed": "COOc1cc[c]c(CC2CC2)c1 + [H] (hydrogen atom)", "bond_dissociation_enthalpy_kj_per_mol": 475.2}
{"bond": "C-H", "radicals_formed": "COOc1c[c]cc(CC2CC2)c1 + [H] (hydrogen atom)", "bond_dissociation_enthalpy_kj_per_mol": 471.0}
{"bond": "C-H", "radicals_formed": "COOc1cccc(CC2[CH]C2)c1 + [H] (hydrogen atom)", "bond_dissociation_enthalpy_kj_per_mol": 454.7}
{"bond": "C-H", "radicals_formed": "COOc1cccc(C[C]2CC2)c1 + [H] (hydrogen atom)", "bond_dissociation_enthalpy_kj_per_mol": 446.1}
{"bond": "C-C", "radicals_formed": "COOc1c[c]ccc1 + [CH2]C1CC1", "bond_dissociation_enthalpy_kj_per_mol": 418.5}
{"bond": "C-C", "radicals_formed": "[CH2]c1cccc(OOC)c1 + [CH]1CC1", "bond_dissociation_enthalpy_kj_per_mol": 361.5}
{"bond": "C-H", "radicals_formed": "COOc1cccc([CH]C2CC2)c1 + [H] (hydrogen atom)", "bond_dissociation_enthalpy_kj_per_mol": 360.6}
{"bond": "C-O", "radicals_formed": "CO[O] + [c]1cccc(CC2CC2)c1", "bond_dissociation_enthalpy_kj_per_mol": 346.3}
{"bond": "C-O", "radicals_formed": "[CH3] (methyl radical) + [O]Oc1cccc(CC2CC2)c1", "bond_dissociation_enthalpy_kj_per_mol": 283.5}
{"bond": "O-O", "radicals_formed": "C[O] (methoxy radical) + [O]c1cccc(CC2CC2)c1", "bond_dissociation_enthalpy_kj_per_mol": 72.6}

COOc1cccc(COC(C)=O)c1

{"bond": "C-H", "radicals_formed": "COOc1[c]c(COC(C)=O)ccc1 + [H] (hydrogen atom)", "bond_dissociation_enthalpy_kj_per_mol": 481.0}
{"bond": "C-H", "radicals_formed": "COOc1[c]ccc(COC(C)=O)c1 + [H] (hydrogen atom)", "bond_dissociation_enthalpy_kj_per_mol": 480.6}
{"bond": "C-H", "radicals_formed": "COOc1cc[c]c(COC(C)=O)c1 + [H] (hydrogen atom)", "bond_dissociation_enthalpy_kj_per_mol": 476.6}
{"bond": "C-H", "radicals_formed": "COOc1c[c]cc(COC(C)=O)c1 + [H] (hydrogen atom)", "bond_dissociation_enthalpy_kj_per_mol": 472.0}
{"bond": "C-C", "radicals_formed": "COOc1c[c]ccc1 + [CH2]OC(C)=O", "bond_dissociation_enthalpy_kj_per_mol": 427.8}
{"bond": "C-O", "radicals_formed": "COOc1cccc(C[O])c1 + C[C]=O (acetyl radical)", "bond_dissociation_enthalpy_kj_per_mol": 419.1}
{"bond": "C-H", "radicals_formed": "[CH2]C(=O)OCc1cccc(OOC)c1 + [H] (hydrogen atom)", "bond_dissociation_enthalpy_kj_per_mol": 412.4}
{"bond": "C-C", "radicals_formed": "COOc1cccc(CO[C]=O)c1 + [CH3] (methyl radical)", "bond_dissociation_enthalpy_kj_per_mol": 393.5}
{"bond": "C-H", "radicals_formed": "COOc1cccc([CH]OC(C)=O)c1 + [H] (hydrogen atom)", "bond_dissociation_enthalpy_kj_per_mol": 364.6}
{"bond": "C-O", "radicals_formed": "CO[O] + CC(=O)OCc1c[c]ccc1", "bond_dissociation_enthalpy_kj_per_mol": 348.3}
{"bond": "C-O", "radicals_formed": "[CH2]c1cccc(OOC)c1 + CC([O])=O", "bond_dissociation_enthalpy_kj_per_mol": 319.8}
{"bond": "C-O", "radicals_formed": "[CH3] (methyl radical) + CC(=O)OCc1cccc(O[O])c1", "bond_dissociation_enthalpy_kj_per_mol": 287.0}
{"bond": "O-O", "radicals_formed": "C[O] (methoxy radical) + CC(=O)OCc1cccc([O])c1", "bond_dissociation_enthalpy_kj_per_mol": 76.4}

COP(=O)(OC)Oc1cccc(CCl)c1

{"bond": "C-H", "radicals_formed": "COP(=O)(OC)Oc1[c]ccc(CCl)c1 + [H] (hydrogen atom)", "bond_dissociation_enthalpy_kj_per_mol": 482.1}
{"bond": "C-H", "radicals_formed": "COP(=O)(OC)Oc1[c]c(CCl)ccc1 + [H] (hydrogen atom)", "bond_dissociation_enthalpy_kj_per_mol": 480.6}
{"bond": "C-H", "radicals_formed": "COP(=O)(OC)Oc1cc[c]c(CCl)c1 + [H] (hydrogen atom)", "bond_dissociation_enthalpy_kj_per_mol": 476.3}
{"bond": "C-H", "radicals_formed": "COP(=O)(OC)Oc1c[c]cc(CCl)c1 + [H] (hydrogen atom)", "bond_dissociation_enthalpy_kj_per_mol": 473.1}
{"bond": "O-P", "radicals_formed": "C[O] (methoxy radical) + CO[P](=O)Oc1cccc(CCl)c1", "bond_dissociation_enthalpy_kj_per_mol": 470.4}
{"bond": "C-O", "radicals_formed": "COP([O])(=O)OC + ClCc1c[c]ccc1", "bond_dissociation_enthalpy_kj_per_mol": 441.0}
{"bond": "C-C", "radicals_formed": "COP(=O)(OC)Oc1c[c]ccc1 + [CH2]Cl", "bond_dissociation_enthalpy_kj_per_mol": 421.6}
{"bond": "C-H", "radicals_formed": "[CH2]OP(=O)(OC)Oc1cccc(CCl)c1 + [H] (hydrogen atom)", "bond_dissociation_enthalpy_kj_per_mol": 419.5}
{"bond": "O-P", "radicals_formed": "CO[P](=O)OC + [O]c1cccc(CCl)c1", "bond_dissociation_enthalpy_kj_per_mol": 384.1}
{"bond": "C-O", "radicals_formed": "[CH3] (methyl radical) + COP([O])(=O)Oc1cccc(CCl)c1", "bond_dissociation_enthalpy_kj_per_mol": 380.9}
{"bond": "C-H", "radicals_formed": "COP(=O)(OC)Oc1cccc([CH]Cl)c1 + [H] (hydrogen atom)", "bond_dissociation_enthalpy_kj_per_mol": 363.0}
{"bond": "C-Cl", "radicals_formed": "[CH2]c1cccc(OP(=O)(OC)OC)c1 + [Cl] (chlorine atom)", "bond_dissociation_enthalpy_kj_per_mol": 299.5}

COP(=O)(OC)Oc1cccc(CF)c1

{"bond": "C-H", "radicals_formed": "COP(=O)(OC)Oc1[c]ccc(CF)c1 + [H] (hydrogen atom)", "bond_dissociation_enthalpy_kj_per_mol": 482.4}
{"bond": "C-H", "radicals_formed": "COP(=O)(OC)Oc1[c]c(CF)ccc1 + [H] (hydrogen atom)", "bond_dissociation_enthalpy_kj_per_mol": 480.3}
{"bond": "C-H", "radicals_formed": "COP(=O)(OC)Oc1cc[c]c(CF)c1 + [H] (hydrogen atom)", "bond_dissociation_enthalpy_kj_per_mol": 475.4}
{"bond": "C-H", "radicals_formed": "COP(=O)(OC)Oc1c[c]cc(CF)c1 + [H] (hydrogen atom)", "bond_dissociation_enthalpy_kj_per_mol": 472.4}
{"bond": "O-P", "radicals_formed": "C[O] (methoxy radical) + CO[P](=O)Oc1cccc(CF)c1", "bond_dissociation_enthalpy_kj_per_mol": 470.3}
{"bond": "C-O", "radicals_formed": "COP([O])(=O)OC + FCc1c[c]ccc1", "bond_dissociation_enthalpy_kj_per_mol": 441.7}
{"bond": "C-C", "radicals_formed": "COP(=O)(OC)Oc1c[c]ccc1 + [CH2]F", "bond_dissociation_enthalpy_kj_per_mol": 433.5}
{"bond": "C-H", "radicals_formed": "[CH2]OP(=O)(OC)Oc1cccc(CF)c1 + [H] (hydrogen atom)", "bond_dissociation_enthalpy_kj_per_mol": 419.6}
{"bond": "C-F", "radicals_formed": "[CH2]c1cccc(OP(=O)(OC)OC)c1 + [F] (fluorine atom)", "bond_dissociation_enthalpy_kj_per_mol": 415.3}
{"bond": "O-P", "radicals_formed": "CO[P](=O)OC + [O]c1cccc(CF)c1", "bond_dissociation_enthalpy_kj_per_mol": 385.3}
{"bond": "C-O", "radicals_formed": "[CH3] (methyl radical) + COP([O])(=O)Oc1cccc(CF)c1", "bond_dissociation_enthalpy_kj_per_mol": 381.4}
{"bond": "C-H", "radicals_formed": "COP(=O)(OC)Oc1cccc([CH]F)c1 + [H] (hydrogen atom)", "bond_dissociation_enthalpy_kj_per_mol": 365.2}

COP(=O)(OC)Oc1cccc(CSC)c1

{"bond": "C-H", "radicals_formed": "COP(=O)(OC)Oc1[c]ccc(CSC)c1 + [H] (hydrogen atom)", "bond_dissociation_enthalpy_kj_per_mol": 481.4}
{"bond": "C-H", "radicals_formed": "COP(=O)(OC)Oc1[c]c(CSC)ccc1 + [H] (hydrogen atom)", "bond_dissociation_enthalpy_kj_per_mol": 476.5}
{"bond": "C-H", "radicals_formed": "COP(=O)(OC)Oc1cc[c]c(CSC)c1 + [H] (hydrogen atom)", "bond_dissociation_enthalpy_kj_per_mol": 475.3}
{"bond": "C-H", "radicals_formed": "COP(=O)(OC)Oc1c[c]cc(CSC)c1 + [H] (hydrogen atom)", "bond_dissociation_enthalpy_kj_per_mol": 472.3}
{"bond": "O-P", "radicals_formed": "C[O] (methoxy radical) + CO[P](=O)Oc1cccc(CSC)c1", "bond_dissociation_enthalpy_kj_per_mol": 469.9}
{"bond": "C-O", "radicals_formed": "COP([O])(=O)OC + CSCc1c[c]ccc1", "bond_dissociation_enthalpy_kj_per_mol": 440.2}
{"bond": "C-H", "radicals_formed": "[CH2]OP(=O)(OC)Oc1cccc(CSC)c1 + [H] (hydrogen atom)", "bond_dissociation_enthalpy_kj_per_mol": 418.1}
{"bond": "C-C", "radicals_formed": "COP(=O)(OC)Oc1c[c]ccc1 + [CH2]SC", "bond_dissociation_enthalpy_kj_per_mol": 401.4}
{"bond": "C-H", "radicals_formed": "[CH2]SCc1cccc(OP(=O)(OC)OC)c1 + [H] (hydrogen atom)", "bond_dissociation_enthalpy_kj_per_mol": 393.6}
{"bond": "O-P", "radicals_formed": "CO[P](=O)OC + CSCc1cccc([O])c1", "bond_dissociation_enthalpy_kj_per_mol": 380.2}
{"bond": "C-O", "radicals_formed": "[CH3] (methyl radical) + COP([O])(=O)Oc1cccc(CSC)c1", "bond_dissociation_enthalpy_kj_per_mol": 379.7}
{"bond": "C-H", "radicals_formed": "COP(=O)(OC)Oc1cccc([CH]SC)c1 + [H] (hydrogen atom)", "bond_dissociation_enthalpy_kj_per_mol": 351.3}
{"bond": "C-S", "radicals_formed": "COP(=O)(OC)Oc1cccc(C[S])c1 + [CH3] (methyl radical)", "bond_dissociation_enthalpy_kj_per_mol": 313.7}
{"bond": "C-S", "radicals_formed": "[CH2]c1cccc(OP(=O)(OC)OC)c1 + C[S]", "bond_dissociation_enthalpy_kj_per_mol": 257.8}

COP(=O)(OC)Oc1cccc(C[N+](=O)[O-])c1

{"bond": "C-H", "radicals_formed": "COP(=O)(OC)Oc1[c]ccc(C[N+](=O)[O-])c1 + [H] (hydrogen atom)", "bond_dissociation_enthalpy_kj_per_mol": 482.1}
{"bond": "C-H", "radicals_formed": "COP(=O)(OC)Oc1[c]c(C[N+](=O)[O-])ccc1 + [H] (hydrogen atom)", "bond_dissociation_enthalpy_kj_per_mol": 479.9}
{"bond": "C-H", "radicals_formed": "COP(=O)(OC)Oc1cc[c]c(C[N+](=O)[O-])c1 + [H] (hydrogen atom)", "bond_dissociation_enthalpy_kj_per_mol": 477.8}
{"bond": "C-H", "radicals_formed": "COP(=O)(OC)Oc1c[c]cc(C[N+](=O)[O-])c1 + [H] (hydrogen atom)", "bond_dissociation_enthalpy_kj_per_mol": 474.2}
{"bond": "O-P", "radicals_formed": "C[O] (methoxy radical) + CO[P](=O)Oc1cccc(C[N+](=O)[O-])c1", "bond_dissociation_enthalpy_kj_per_mol": 472.1}
{"bond": "C-O", "radicals_formed": "COP([O])(=O)OC + O=[N+]([O-])Cc1c[c]ccc1", "bond_dissociation_enthalpy_kj_per_mol": 442.0}
{"bond": "C-C", "radicals_formed": "COP(=O)(OC)Oc1c[c]ccc1 + [CH2][N+](=O)[O-]", "bond_dissociation_enthalpy_kj_per_mol": 429.1}
{"bond": "C-H", "radicals_formed": "[CH2]OP(=O)(OC)Oc1cccc(C[N+](=O)[O-])c1 + [H] (hydrogen atom)", "bond_dissociation_enthalpy_kj_per_mol": 418.9}
{"bond": "O-P", "radicals_formed": "CO[P](=O)OC + [O]c1cccc(C[N+](=O)[O-])c1", "bond_dissociation_enthalpy_kj_per_mol": 388.0}
{"bond": "C-O", "radicals_formed": "[CH3] (methyl radical) + COP([O])(=O)Oc1cccc(C[N+](=O)[O-])c1", "bond_dissociation_enthalpy_kj_per_mol": 382.9}
{"bond": "C-H", "radicals_formed": "COP(=O)(OC)Oc1cccc([CH][N+](=O)[O-])c1 + [H] (hydrogen atom)", "bond_dissociation_enthalpy_kj_per_mol": 369.0}
{"bond": "C-N", "radicals_formed": "[CH2]c1cccc(OP(=O)(OC)OC)c1 + O=[N+][O-]", "bond_dissociation_enthalpy_kj_per_mol": 202.6}

COP(=O)(OC)c1cccc(C)c1

{"bond": "C-H", "radicals_formed": "COP(=O)(OC)c1[c]ccc(C)c1 + [H] (hydrogen atom)", "bond_dissociation_enthalpy_kj_per_mol": 475.1}
{"bond": "C-H", "radicals_formed": "COP(=O)(OC)c1[c]c(C)ccc1 + [H] (hydrogen atom)", "bond_dissociation_enthalpy_kj_per_mol": 473.2}
{"bond": "C-H", "radicals_formed": "COP(=O)(OC)c1c[c]cc(C)c1 + [H] (hydrogen atom)", "bond_dissociation_enthalpy_kj_per_mol": 471.4}
{"bond": "C-H", "radicals_formed": "COP(=O)(OC)c1cc[c]c(C)c1 + [H] (hydrogen atom)", "bond_dissociation_enthalpy_kj_per_mol": 470.5}
{"bond": "O-P", "radicals_formed": "C[O] (methoxy radical) + CO[P](=O)c1cccc(C)c1", "bond_dissociation_enthalpy_kj_per_mol": 457.1}
{"bond": "C-C", "radicals_formed": "COP(=O)(OC)c1c[c]ccc1 + [CH3] (methyl radical)", "bond_dissociation_enthalpy_kj_per_mol": 433.2}
{"bond": "C-P", "radicals_formed": "CO[P](=O)OC + Cc1c[c]ccc1", "bond_dissociation_enthalpy_kj_per_mol": 432.9}
{"bond": "C-H", "radicals_formed": "[CH2]OP(=O)(OC)c1cccc(C)c1 + [H] (hydrogen atom)", "bond_dissociation_enthalpy_kj_per_mol": 415.0}
{"bond": "C-O", "radicals_formed": "[CH3] (methyl radical) + COP([O])(=O)c1cccc(C)c1", "bond_dissociation_enthalpy_kj_per_mol": 378.0}
{"bond": "C-H", "radicals_formed": "[CH2]c1cccc(P(=O)(OC)OC)c1 + [H] (hydrogen atom)", "bond_dissociation_enthalpy_kj_per_mol": 375.6}